**Electron affinities of radicals, calculated (isolated molecules, 298.15 K, from a machine-learned potential, ±0.7 kcal/mol)**

radical: anion | electron affinity (kcal/mol)
- [CH2]S(=O)(=O)CC(CCC(=O)O)Cc1ccccc1: [CH2-]S(=O)(=O)CC(CCC(=O)O)Cc1ccccc1 | 62.5
- CS(=O)(=O)[CH]C(CCC(=O)O)Cc1ccccc1: CS(=O)(=O)[CH-]C(CCC(=O)O)Cc1ccccc1 | 58.0
- CS(=O)(=O)CC(C[CH]C(=O)O)Cc1ccccc1: CS(=O)(=O)CC(C[CH-]C(=O)O)Cc1ccccc1 | 52.7
- CS(=O)(=O)CC(CCC([O])=O)Cc1ccccc1: CS(=O)(=O)CC(CCC(=O)[O-])Cc1ccccc1 | 93.9
- [CH2]S(=O)(=O)CC(CCCl)Cc1ccccc1: [CH2-]S(=O)(=O)CC(CCCl)Cc1ccccc1 | 58.1
- CS(=O)(=O)[CH]C(CCCl)Cc1ccccc1: CS(=O)(=O)[CH-]C(CCCl)Cc1ccccc1 | 53.2